**Computed tautomeric equilibria (isolated molecules, 298.15 K, ±1.4 to 4 kJ/mol)**

tautomer A: tautomer B, ΔH (A to B) (kJ/mol), ΔG (A to B) (kJ/mol)
- C=C(O)N=CC(O)C(O)=C(O)OC: COC(=O)C(O)C(=O)CNC(C)=O, -227, -232
- C=C(O)N=CC(=O)C(O)C(O)OC: COC(=O)C(O)C(=O)CNC(C)=O, -185, -190
- COC(O)C(=O)C(O)=CNC(C)=O: COC(=O)C(O)C(=O)CNC(C)=O, -54, -54
- COC(O)C(=O)C(O)=CN=C(C)O: COC(=O)C(O)C(=O)CNC(C)=O, -114, -119
- NC(S)=C(O)OCc1ccccc1: NC(S)C(=O)OCc1ccccc1, -95, -95
- NC(=S)C(O)OCc1ccccc1: NC(S)C(=O)OCc1ccccc1, -31, -34
- N=C(S)C(O)OCc1ccccc1: NC(S)C(=O)OCc1ccccc1, -67, -67
- N=C(O)C=C(O)OO: NC(=O)CC(=O)OO, -133, -134
- N=C(O)CC(=O)OO: NC(=O)CC(=O)OO, -54, -55
- NC(=O)C=C(O)OO: NC(=O)CC(=O)OO, -55, -53
- NC(O)=CC(=O)OO: NC(=O)CC(=O)OO, -26, -29
- CSN1CC(c2ccccc2)C=C1O: CSN1CC(c2ccccc2)CC1=O, -97, -97
- O=C1CC(=S)C=CC1F: Oc1cc(S)ccc1F, -94, -95
- OC1=CC(=S)C=CC1F: Oc1cc(S)ccc1F, -90, -93
- O=C1CC(=S)CC=C1F: Oc1cc(S)ccc1F, -92, -94
- N#CCC=c1c(F)nc(=CCCC2CCC2F)c2nc[nH]c12: N#CC=Cc1c(F)nc(CCCC2CCC2F)c2[nH]cnc12, -92, -90
- N#CC=Cc1c(F)nc(CCCC2CCC2F)c2nc[nH]c12: N#CC=Cc1c(F)nc(CCCC2CCC2F)c2[nH]cnc12, -19, -19
- N#CCCc1c2ncnc-2c(C=CCC2CCC2F)[nH]c1F: N#CC=Cc1c(F)nc(CCCC2CCC2F)c2[nH]cnc12, -71, -68
- N#CC=Cc1c2ncnc-2c(CCCC2CCC2F)[nH]c1F: N#CC=Cc1c(F)nc(CCCC2CCC2F)c2[nH]cnc12, -68, -67
- C=C(C)c1cc(S(C)(=O)=O)n[nH]1: C=C(C)c1cc(S(C)(=O)=O)[nH]n1, -2, -2
- CC(C)=C1C=C(S(C)(=O)=O)N=N1: C=C(C)c1cc(S(C)(=O)=O)[nH]n1, -78, -76
- O=C1C=CN=CC1: Oc1ccncc1, -80, -76
- O=c1cc[nH]cc1: Oc1ccncc1, -13, -14
- N#CCNC(O)=NCCO: N#CCNC(=O)NCCO, -57, -59
- N#CCN=C(O)NCCO: N#CCNC(=O)NCCO, -63, -65
- [O-][N+](O)=CC(O)=COc1ccccc1: O=[N+]([O-])C=C(O)COc1ccccc1, -55, -52
- O=C(C=[N+]([O-])O)COc1ccccc1: O=[N+]([O-])C=C(O)COc1ccccc1, -15, -16
- [O-][N+](O)=C=C(O)COc1ccccc1: O=[N+]([O-])C=C(O)COc1ccccc1, -192, -187
- O=[N+]([O-])CC(O)=COc1ccccc1: O=[N+]([O-])C=C(O)COc1ccccc1, -24, -20
- C=C(N)c1ccc(F)cc1: CC(=N)c1ccc(F)cc1, -17, -18